Computed acidities (isolated molecules, 298.15 K, ±2 kJ/mol):

CC#Cc1ccc(OC(C)=O)o1

ion formed: atom; deprotonation enthalpy (kJ/mol)
[CH2-]C(=O)Oc1ccc(C#CC)o1: C; 1493.8

CC(=O)Cc1ccc(-c2ccc(N)cc2)o1

CC(=O)[CH-]c1ccc(-c2ccc(N)cc2)o1: C; 1465.0
CC(=O)Cc1ccc(-c2ccc([NH-])cc2)o1: N; 1490.3
[CH2-]C(=O)Cc1ccc(-c2ccc(N)cc2)o1: C; 1517.0